Isomers (calculated, gas phase, 298.15 K, ±1.2 kJ/mol):

**C4H12OSi2**

| isomer | relative enthalpy (kJ/mol) |
| --- | --- |
| CC(=O)C[SiH2]C[SiH3] | 0 |
| C=C(C)[SiH2]OC[SiH3] | 31 |
| C=CC[SiH2]OC[SiH3] | 35 |
| CC(=O)CC[SiH2][SiH3] | 57 |

**C11H13NO2**

| isomer | relative enthalpy (kJ/mol) |
| --- | --- |
| CC(=O)/C(Cc1ccc(C)cc1)=N/O | 0 |
| CC(=O)/C(Cc1ccc(C)cc1)=N\O | 17 |

**C9H11ClF3N3O3**

| isomer | relative enthalpy (kJ/mol) |
| --- | --- |
| C[C@H](c1ncc(Cl)nn1)[C@H](OCCO)OC(F)(F)F | 0 |
| C[C@H](c1ncc(Cl)nn1)[C@@H](OCCO)OC(F)(F)F | 2 |